Bond dissociation enthalpies (calculated, gas phase, 298.15 K, ±0.5 kcal/mol)

**N#CC1CC(C(F)(F)F)C(=O)O1**

bond,radicals formed,bond dissociation enthalpy (kcal/mol)
C-C,[C]#N + O=C1O[CH]CC1C(F)(F)F,111.9
C-C,N#CC1C[CH]C(=O)O1 + F[C](F)F,90.8
C-F,N#CC1CC([C](F)F)C(=O)O1 + fluorine atom ([F]),126.3
C-H,N#C[C]1CC(C(F)(F)F)C(=O)O1 + hydrogen atom ([H]),89.4
C-H,N#CC1[CH]C(C(F)(F)F)C(=O)O1 + hydrogen atom ([H]),101.4
C-H,N#CC1C[C](C(F)(F)F)C(=O)O1 + hydrogen atom ([H]),98.2

**NC1CCN(Cl)C(=O)C1**

bond,radicals formed,bond dissociation enthalpy (kcal/mol)
C-N,amino radical ([NH2]) + O=C1C[CH]CCN1Cl,87.1
Cl-N,NC1CC[N]C(=O)C1 + chlorine atom ([Cl]),63.1
N-H,[NH]C1CCN(Cl)C(=O)C1 + hydrogen atom ([H]),101.5
C-H,N[C]1CCN(Cl)C(=O)C1 + hydrogen atom ([H]),91.6
C-H,NC1[CH]CN(Cl)C(=O)C1 + hydrogen atom ([H]),101.5
C-H,NC1C[CH]N(Cl)C(=O)C1 + hydrogen atom ([H]),93.6
C-H,NC1[CH]C(=O)N(Cl)CC1 + hydrogen atom ([H]),95.5